Electron affinities of radicals, computed (gas phase, 298.15 K, ±3 kJ/mol):

radical	anion	electron affinity (kJ/mol)
[CH2]S(=O)(=O)c1cccc(NCC2CC2)c1	[CH2-]S(=O)(=O)c1cccc(NCC2CC2)c1	218
CS(=O)(=O)c1cccc([N]CC2CC2)c1	CS(=O)(=O)c1cccc([N-]CC2CC2)c1	220